## Geometry of FC(F)(F)CNc1cccc(C(F)(F)F)c1, C9H7F6N, calculated (isolated molecules, Å, at the energy minimum)

Rotational constants (GHz): 0.877, 0.291, 0.244

23
FC(F)(F)CNc1cccc(C(F)(F)F)c1 C9H7F6N
C 1.34 1.52 0.16
H 1.81 -0.13 1.99
N 1.32 -0.61 1.26
F -0.09 -0.94 3.72
F -1.57 -1.11 -2.83
H 1.39 -2.45 2.20
C -1.58 0.22 -2.65
C -0.00 1.95 -1.80
H 0.31 -2.39 0.82
C -0.13 -0.19 -0.67
F -1.45 0.79 -3.85
F -2.81 0.53 -2.21
C 0.82 0.22 0.26
H 1.35 3.36 -0.92
C -0.49 -1.60 2.62
H 2.08 1.85 0.88
H -0.57 -1.18 -0.62
F -1.48 -0.90 2.07
C 0.67 -1.82 1.67
H -0.32 2.61 -2.59
C -0.52 0.67 -1.69
F -1.00 -2.77 3.02
C 0.93 2.37 -0.86